Proton affinities (calculated, gas phase, 298.15 K, machine-learned potential, ±0.5 kcal/mol)

**NC(O)C(O)COC(F)(F)F**

| ion formed | atom | proton affinity (kcal/mol) |
| --- | --- | --- |
| [NH3+]C(O)C(O)COC(F)(F)F | N | 216.3 |

**C=CC=C(CCl)C(=O)CC(=O)O**

| ion formed | atom | proton affinity (kcal/mol) |
| --- | --- | --- |
| C=CC=C(CCl)C(=[OH+])CC(=O)O | O | 212.0 |

**CC12CCCC1OCN2**

| ion formed | atom | proton affinity (kcal/mol) |
| --- | --- | --- |
| CC12CCCC1OC[NH2+]2 | N | 223.1 |

**COCC(=O)N(C)CO**

| ion formed | atom | proton affinity (kcal/mol) |
| --- | --- | --- |
| COCC(=[OH+])N(C)CO | O | 218.2 |

**N#CC1CCSC1**

| ion formed | atom | proton affinity (kcal/mol) |
| --- | --- | --- |
| N#CC1CC[SH+]C1 | S | 192.6 |
| [NH+]#CC1CCSC1 | N | 190.6 |

**C=CCC(=NO)NC(C)=O**

| ion formed | atom | proton affinity (kcal/mol) |
| --- | --- | --- |
| C=CCC(NC(C)=O)=[NH+]O | N | 220.3 |
| C=CCC(=NO)NC(C)=[OH+] | O | 217.2 |

**O=C(O)C1CCC(=O)C(C(=O)O)C1**

| ion formed | atom | proton affinity (kcal/mol) |
| --- | --- | --- |
| O=C(O)C1CCC(=[OH+])C(C(=O)O)C1 | O | 208.6 |
| O=C(O)C1CC(C(O)=[OH+])CCC1=O | O | 205.8 |